Electron affinities of radicals, calculated (isolated molecules, 298.15 K, from a machine-learned potential, ±0.02 eV)

radical: anion | electron affinity (eV)
[O]N=Cc1cc(O)co1: [O-]N=Cc1cc(O)co1 | 2.024
[O]c1coc(C=NO)c1: [O-]c1coc(C=NO)c1 | 2.265
[O]N=Cc1cc[nH]c1: [O-]N=Cc1cc[nH]c1 | 1.516
ON=CC1=C[N]C=C1: ON=Cc1cc[n-]c1 | 2.563
[O]N=Cc1cc[nH]n1: [O-]N=Cc1cc[nH]n1 | 1.680
ON=CC1=N[N]C=C1: ON=Cc1cc[n-]n1 | 3.506
[O]N=Cc1ccc[nH]1: [O-]N=Cc1ccc[nH]1 | 2.131
ON=CC1=CC=C[N]1: ON=Cc1ccc[n-]1 | 2.433
[O]N=Cc1cccnc1: [O-]N=Cc1cccnc1 | 2.070
[O]N=Cc1cccnn1: [O-]N=Cc1cccnn1 | 2.250
[O]N=Cc1ccnnc1: [O-]N=Cc1ccnnc1 | 2.482
[O]N=Cc1ccns1: [O-]N=Cc1ccns1 | 2.582
[O]N=Cc1ccoc1: [O-]N=Cc1ccoc1 | 1.845
[O]N=Cc1ccsn1: [O-]N=Cc1ccsn1 | 2.103
[O]N=Cc1cnc[nH]1: [O-]N=Cc1cnc[nH]1 | 2.051
ON=CC1=CN=C[N]1: ON=Cc1cnc[n-]1 | 2.883
[O]N=Cc1cnco1: [O-]N=Cc1cnco1 | 2.157